# Calculated conformers of C1CC[C@H]2CC[C@H]3SCO[C@H]3CN[C@@]2(O[C@@H]2CNCS2)CC1 (gas phase, atoms numbered as in the SMILES, hydrogens last, ±0.4 kJ/mol)

conformer: shape | relative energy (kJ/mol)
1: N13-C14-O15-C16 59°; C14-O15-C16-C17 -149° | 0.0
2: N13-C14-O15-C16 53°; C14-O15-C16-C17 -150° | 0.7
3: N13-C14-O15-C16 155°; C14-O15-C16-C17 -162° | 17.9